Computed reaction enthalpies from bond strengths (gas phase, 298.15 K, bond dissociation enthalpies in kcal/mol, ±0.5 kcal/mol)

BrC1CC(C2CC2)CO1 + OO -> OC1CC1 + OC1COC(Br)C1: ΔH -50.0 kcal/mol
  broken: C-C in BrC1CC(C2CC2)CO1 97.4, O-O in OO 50.1
  formed: C-O in OC1CC1 102.7, C-O in OC1COC(Br)C1 94.8

CO[SiH2]C(=O)OC + S -> COC(=O)[SiH2]OCS + [H][H]: ΔH 10.1 kcal/mol
  broken: C-H in CO[SiH2]C(=O)OC 97.7, S-H in S 90.9
  formed: C-S in COC(=O)[SiH2]OCS 74.4, H-H in [H][H] 104.1

CC#CCSC + N -> CSN + CC#CC: ΔH 10.0 kcal/mol
  broken: S-C in CC#CCSC 60.7, N-H in N 107.2
  formed: S-N in CSN 67.1, C-H in CC#CC 90.8